Computed effects of one substituent (gas phase, 298.15 K, ±2 kJ/mol):

**Bond dissociation enthalpy**

{"substituent": "methylthio", "molecule": "CSCC(C)(C)N", "product": "[CH2]SC + C[C](C)N", "bond_dissociation_enthalpy_kj_per_mol": 313}
{"substituent": "amino", "molecule": "CC(C)(N)CN", "product": "C[C](C)N + [CH2]N", "bond_dissociation_enthalpy_kj_per_mol": 317}
{"substituent": "tert-butyl", "molecule": "CC(C)(C)CC(C)(C)N", "product": "[CH2]C(C)(C)C + C[C](C)N", "bond_dissociation_enthalpy_kj_per_mol": 320}
{"substituent": "carbamoyl", "molecule": "CC(C)(N)CC(N)=O", "product": "C[C](C)N + [CH2]C(N)=O", "bond_dissociation_enthalpy_kj_per_mol": 340}
{"substituent": "benzyl", "molecule": "CC(C)(N)CCc1ccccc1", "product": "C[C](C)N + [CH2]Cc1ccccc1", "bond_dissociation_enthalpy_kj_per_mol": 342}
{"substituent": "chloro", "molecule": "CC(C)(N)CCl", "product": "C[C](C)N + [CH2]Cl", "bond_dissociation_enthalpy_kj_per_mol": 344}
{"substituent": "bromo", "molecule": "CC(C)(N)CBr", "product": "C[C](C)N + [CH2]Br", "bond_dissociation_enthalpy_kj_per_mol": 349}
{"substituent": "methylsulfonyl", "molecule": "CC(C)(N)CS(C)(=O)=O", "product": "C[C](C)N + [CH2]S(C)(=O)=O", "bond_dissociation_enthalpy_kj_per_mol": 358}

**Hydrolysis of the C(=O)-N bond with O**

{"substituent": "methoxy", "molecule": "COCOC(=O)NCCc1ccccc1", "product": "COCOC(=O)O + NCCc1ccccc1", "reaction_enthalpy_kj_per_mol": 36}
{"substituent": "vinyl", "molecule": "C=CCOC(=O)NCCc1ccccc1", "product": "C=CCOC(=O)O + NCCc1ccccc1", "reaction_enthalpy_kj_per_mol": 39}
{"substituent": "hydroxymethyl", "molecule": "O=C(NCCc1ccccc1)OCCO", "product": "NCCc1ccccc1 + O=C(O)OCCO", "reaction_enthalpy_kj_per_mol": 40}
{"substituent": "ethynyl", "molecule": "C#CCOC(=O)NCCc1ccccc1", "product": "C#CCOC(=O)O + NCCc1ccccc1", "reaction_enthalpy_kj_per_mol": 42}
{"substituent": "methoxycarbonyl", "molecule": "COC(=O)COC(=O)NCCc1ccccc1", "product": "COC(=O)COC(=O)O + NCCc1ccccc1", "reaction_enthalpy_kj_per_mol": 44}
{"substituent": "chloro", "molecule": "O=C(NCCc1ccccc1)OCCl", "product": "NCCc1ccccc1 + O=C(O)OCCl", "reaction_enthalpy_kj_per_mol": 45}
{"substituent": "bromo", "molecule": "O=C(NCCc1ccccc1)OCBr", "product": "NCCc1ccccc1 + O=C(O)OCBr", "reaction_enthalpy_kj_per_mol": 45}
{"substituent": "acetoxy", "molecule": "CC(=O)OCOC(=O)NCCc1ccccc1", "product": "CC(=O)OCOC(=O)O + NCCc1ccccc1", "reaction_enthalpy_kj_per_mol": 47}

**Oxidation of the sulfur atom with hydrogen peroxide with OO**

{"substituent": "mercapto", "molecule": "CCSCS", "product": "CCS(=O)CS + O", "reaction_enthalpy_kj_per_mol": -223}
{"substituent": "isopropyl", "molecule": "CCSCC(C)C", "product": "CCS(=O)CC(C)C + O", "reaction_enthalpy_kj_per_mol": -222}
{"substituent": "acetamido", "molecule": "CCSCNC(C)=O", "product": "CCS(=O)CNC(C)=O + O", "reaction_enthalpy_kj_per_mol": -220}
{"substituent": "tert-butyl", "molecule": "CCSCC(C)(C)C", "product": "CCS(=O)CC(C)(C)C + O", "reaction_enthalpy_kj_per_mol": -220}
{"substituent": "acetyl", "molecule": "CCSCC(C)=O", "product": "CCS(=O)CC(C)=O + O", "reaction_enthalpy_kj_per_mol": -217}
{"substituent": "acetoxy", "molecule": "CCSCOC(C)=O", "product": "CCS(=O)COC(C)=O + O", "reaction_enthalpy_kj_per_mol": -209}
{"substituent": "fluoro", "molecule": "CCSCF", "product": "CCS(=O)CF + O", "reaction_enthalpy_kj_per_mol": -200}
{"substituent": "nitro", "molecule": "CCSC[N+](=O)[O-]", "product": "CCS(=O)C[N+](=O)[O-] + O", "reaction_enthalpy_kj_per_mol": -200}